Conformers, computed (gas phase, atoms numbered as in the SMILES, hydrogens last, ±0.004 eV):

**C#Cc1nnc(CCO)nc1[N+](=O)[O-]**

conformer	shape	energy above the lowest (eV)
1	N5-C6-C7-C8 -11°; C6-C7-C8-O9 66°; C7-C8-O9-H20 -69°; N10-C11-N12-O13 -85°; hydrogen bond O9-H···N5 2.18 Å	0.000
2	N5-C6-C7-C8 -139°; C6-C7-C8-O9 -74°; C7-C8-O9-H20 61°; N10-C11-N12-O13 129°; hydrogen bond O9-H···N10 2.19 Å	0.050
3	N5-C6-C7-C8 -129°; C6-C7-C8-O9 60°; C7-C8-O9-H20 -172°; N10-C11-N12-O13 111°	0.067
4	N5-C6-C7-C8 -107°; C6-C7-C8-O9 54°; C7-C8-O9-H20 59°; N10-C11-N12-O13 -107°	0.069
5	N5-C6-C7-C8 61°; C6-C7-C8-O9 60°; C7-C8-O9-H20 -173°; N10-C11-N12-O13 -68°	0.076

**O=C(Cc1cccs1)[C@H](O)c1cccs1**

conformer	shape	energy above the lowest (eV)
1	O1-C2-C3-C4 -123°; C2-C3-C4-C5 -118°; O1-C2-C9-O10 0°; C2-C9-O10-H22 3°; C2-C9-C11-C12 -109°; hydrogen bond O10-H···O1 1.97 Å	0.000
2	O1-C2-C3-C4 -125°; C2-C3-C4-C5 -115°; O1-C2-C9-O10 -1°; C2-C9-O10-H22 3°; C2-C9-C11-C12 -112°; hydrogen bond O10-H···O1 1.97 Å	0.001
3	O1-C2-C3-C4 81°; C2-C3-C4-C5 -56°; O1-C2-C9-O10 -4°; C2-C9-O10-H22 6°; C2-C9-C11-C12 -107°; hydrogen bond O10-H···O1 1.98 Å	0.004
4	O1-C2-C3-C4 82°; C2-C3-C4-C5 -54°; O1-C2-C9-O10 -2°; C2-C9-O10-H22 4°; C2-C9-C11-C12 69°; hydrogen bond O10-H···O1 1.98 Å	0.031
5	O1-C2-C3-C4 -106°; C2-C3-C4-C5 66°; O1-C2-C9-O10 4°; C2-C9-O10-H22 -1°; C2-C9-C11-C12 72°; hydrogen bond O10-H···O1 1.97 Å	0.038

**O=CCCC(=O)C1CC1**

conformer	shape	energy above the lowest (eV)
1	O1-C2-C3-C4 10°; C2-C3-C4-C5 71°; C3-C4-C5-O6 11°; C4-C5-C7-C8 147°	0.000
2	O1-C2-C3-C4 0°; C2-C3-C4-C5 -179°; C3-C4-C5-O6 0°; C4-C5-C7-C8 -146°	0.023
3	O1-C2-C3-C4 -103°; C2-C3-C4-C5 -70°; C3-C4-C5-O6 -2°; C4-C5-C7-C8 146°	0.085
4	O1-C2-C3-C4 -117°; C2-C3-C4-C5 -169°; C3-C4-C5-O6 7°; C4-C5-C7-C8 -149°	0.094
5	O1-C2-C3-C4 120°; C2-C3-C4-C5 178°; C3-C4-C5-O6 -103°; C4-C5-C7-C8 -144°	0.149

**CN([C@H]1NCC[C@H]1NO)[C@]12CCS[C@@H]1CCc1ncnc(F)c12**

conformer	shape	energy above the lowest (eV)
1	C1-N2-C3-N4 -41°; C6-C7-N8-O9 -177°; C7-N8-O9-H35 -71°; C1-N2-C10-C11 -36°; hydrogen bond O9-H···N2 2.27 Å	0.000
2	C1-N2-C3-N4 -45°; C6-C7-N8-O9 -172°; C7-N8-O9-H35 123°; C1-N2-C10-C11 66°	0.031
3	C1-N2-C3-N4 -54°; C6-C7-N8-O9 -87°; C7-N8-O9-H35 125°; C1-N2-C10-C11 57°	0.061
4	C1-N2-C3-N4 -34°; C6-C7-N8-O9 -42°; C7-N8-O9-H35 -128°; C1-N2-C10-C11 -27°	0.120
5	C1-N2-C3-N4 -36°; C6-C7-N8-O9 -173°; C7-N8-O9-H35 -59°; C1-N2-C10-C11 -36°; hydrogen bond O9-H···N2 2.10 Å	0.129

**CN([C@H]1NCC[C@@H]1NO)[C@]12CCS[C@@H]1CCc1ncnc(F)c12**

conformer	shape	energy above the lowest (eV)
1	C1-N2-C3-N4 -46°; C6-C7-N8-O9 -52°; C7-N8-O9-H35 -130°; C1-N2-C10-C11 55°	0.000
2	C1-N2-C3-N4 -57°; C6-C7-N8-O9 -48°; C7-N8-O9-H35 -108°; C1-N2-C10-C11 -85°	0.031
3	C1-N2-C3-N4 -48°; C6-C7-N8-O9 61°; C7-N8-O9-H35 122°; C1-N2-C10-C11 -13°	0.063
4	C1-N2-C3-N4 -65°; C6-C7-N8-O9 68°; C7-N8-O9-H35 127°; C1-N2-C10-C11 148°	0.085
5	C1-N2-C3-N4 -51°; C6-C7-N8-O9 174°; C7-N8-O9-H35 -129°; C1-N2-C10-C11 82°	0.175

**CC(=O)C[C@H](C=O)CC(C)(C)C**

conformer	shape	energy above the lowest (eV)
1	C1-C2-C4-C5 148°; C2-C4-C5-C6 -67°; C4-C5-C6-O7 -1°; C4-C5-C8-C9 -98°; C5-C8-C9-C10 -67°	0.000
2	C1-C2-C4-C5 -178°; C2-C4-C5-C6 -60°; C4-C5-C6-O7 -58°; C4-C5-C8-C9 -163°; C5-C8-C9-C10 -177°	0.020
3	C1-C2-C4-C5 -169°; C2-C4-C5-C6 59°; C4-C5-C6-O7 21°; C4-C5-C8-C9 -103°; C5-C8-C9-C10 177°	0.062
4	C1-C2-C4-C5 -166°; C2-C4-C5-C6 -163°; C4-C5-C6-O7 11°; C4-C5-C8-C9 -144°; C5-C8-C9-C10 -176°	0.066
5	C1-C2-C4-C5 146°; C2-C4-C5-C6 -68°; C4-C5-C6-O7 5°; C4-C5-C8-C9 57°; C5-C8-C9-C10 -75°	0.069